A distorted molecule: computed positions (Å) and forces (eV/Å, ±0.009); atoms in the order of the SMILES, hydrogens last

## CC(=O)CN(C)/C=C\C1CC1

Energy above the relaxed shape: 0.456 eV

atom x y z Fx Fy Fz
C1 -0.504 -0.762 -2.116 -0.501 -0.141 0.044
C2 0.838 -0.750 -1.449 -7.820 -3.545 4.120
O3 1.751 -0.332 -1.933 8.644 3.957 -4.582
C4 0.958 -1.401 -0.076 -0.266 -0.229 0.368
N5 -0.284 -1.549 0.646 0.017 -0.018 0.099
C6 -0.330 -2.728 1.494 -0.056 0.015 -0.014
C7 -0.909 -0.428 1.193 0.037 -0.049 -0.030
C8 -0.674 0.891 1.062 -0.017 -0.003 0.019
C9 0.375 1.635 0.330 -0.010 -0.001 -0.001
C10 0.449 3.127 0.521 0.043 -0.004 -0.008
C11 -0.047 2.574 -0.780 -0.013 -0.002 -0.007
H12 -0.893 -1.779 -2.154 -0.043 0.002 -0.015
H13 -1.207 -0.175 -1.526 -0.039 -0.002 -0.021
H14 -0.412 -0.351 -3.117 0.023 0.003 0.004
H15 1.740 -0.884 0.490 -0.011 0.012 -0.006
H16 1.337 -2.406 -0.280 -0.003 -0.010 -0.003
H17 -1.329 -2.833 1.912 0.016 -0.008 0.002
H18 0.387 -2.678 2.322 0.015 -0.002 0.015
H19 -0.113 -3.612 0.898 -0.002 0.008 0.007
H20 -1.770 -0.707 1.788 -0.005 0.005 0.008
H21 -1.415 1.516 1.547 0.008 -0.005 -0.011
H22 1.327 1.155 0.175 -0.003 0.009 0.010
H23 -0.275 3.571 1.188 -0.003 0.002 -0.002
H24 1.428 3.583 0.539 -0.020 -0.003 0.009
H25 -1.106 2.644 -0.983 0.014 -0.003 -0.001
H26 0.596 2.639 -1.645 -0.007 0.010 -0.001